A relaxed molecule, computed positions (Å). Atoms in no particular order

Positions:
H1 2.350 1.759 0.039
O2 -1.154 -1.789 -2.104
C3 -0.244 -1.849 -1.303
H4 -2.297 3.221 0.272
C5 -0.656 0.582 -0.711
H6 -0.106 -4.452 2.191
H7 0.565 0.811 2.346
H8 -0.990 4.381 0.513
H9 1.955 3.458 0.284
H10 0.344 -3.801 -1.884
C11 0.229 -0.642 -0.527
H12 -1.296 3.712 -1.095
C13 1.631 2.541 -0.211
Si14 -0.102 2.079 0.306
H15 0.302 -0.932 0.527
H16 -1.134 1.280 2.421
C17 -1.281 3.480 -0.030
C18 0.449 -3.166 -1.004
O19 -0.664 0.999 -2.079
H20 1.442 -3.709 1.507
C21 -0.140 1.611 2.117
H22 1.671 2.705 -1.288
H23 -1.235 -4.104 0.065
H24 1.506 -2.993 -0.802
H25 1.250 -0.426 -0.859
H26 -1.055 0.272 -2.575
C27 -0.199 -3.807 0.189
C28 0.409 -3.996 1.358
H29 -1.675 0.310 -0.404
H30 0.126 2.467 2.740

Bonds of each atom but hydrogen, with their lengths:
O2: C3 1.214
C3: O2 1.214, C11 1.511, C18 1.518
C5: C11 1.522, Si14 1.893, O19 1.430, H29 1.098
C11: C3 1.511, C5 1.522, H15 1.096, H25 1.095
C13: H1 1.091, H9 1.091, Si14 1.867, H22 1.090
Si14: C5 1.893, C13 1.867, C17 1.862, C21 1.871
C17: H4 1.091, H8 1.091, H12 1.090, Si14 1.862
C18: C3 1.518, H10 1.090, H24 1.090, C27 1.501
O19: C5 1.430, H26 0.963
C21: H7 1.091, Si14 1.871, H16 1.091, H30 1.092
C27: C18 1.501, H23 1.085, C28 1.331
C28: H6 1.080, H20 1.082, C27 1.331

Double bonds: O2=C3, C27=C28

SMILES: C=CCC(=O)C[C@H](O)[Si](C)(C)C

Atoms in the order of the SMILES: C28, C27, C18, C3, O2, C11, C5, O19, Si14, C17, C13, C21